Calculated conformers (gas phase, atoms numbered as in the SMILES, hydrogens last, ±0.1 kcal/mol)

**COP(=O)(OC)c1ccc(-c2ccccc2)cc1**

| conformer | shape | relative energy (kcal/mol) |
| --- | --- | --- |
| 1 | C1-O2-P3-O4 -45°; O2-P3-O5-C6 72°; O2-P3-C7-C8 -129°; C9-C10-C11-C12 -39° | 0.00 |
| 2 | C1-O2-P3-O4 52°; O2-P3-O5-C6 170°; O2-P3-C7-C8 -129°; C9-C10-C11-C12 141° | 0.01 |
| 3 | C1-O2-P3-O4 51°; O2-P3-O5-C6 170°; O2-P3-C7-C8 -119°; C9-C10-C11-C12 -142° | 0.03 |
| 4 | C1-O2-P3-O4 -49°; O2-P3-O5-C6 175°; O2-P3-C7-C8 53°; C9-C10-C11-C12 40° | 0.40 |

**C#Cc1cc2ccc(C(C)C)cc2o1**

| conformer | shape | relative energy (kcal/mol) |
| --- | --- | --- |
| 1 | C7-C8-C9-C10 62° | 0.00 |
| 2 | C7-C8-C9-C10 -118° | 0.09 |

**O=C(O)Cc1ccc(Oc2ccccc2)[nH]1**

| conformer | shape | relative energy (kcal/mol) |
| --- | --- | --- |
| 1 | O1-C2-O3-H17 1°; O1-C2-C4-C5 31°; C2-C4-C5-C6 146°; C7-C8-O9-C10 -94°; C8-O9-C10-C11 -178°; hydrogen bond N16-H···O1 2.19 Å | 0.00 |
| 2 | O1-C2-O3-H17 1°; O1-C2-C4-C5 35°; C2-C4-C5-C6 143°; C7-C8-O9-C10 99°; C8-O9-C10-C11 -4°; hydrogen bond N16-H···O1 2.20 Å | 0.05 |
| 3 | O1-C2-O3-H17 1°; O1-C2-C4-C5 -115°; C2-C4-C5-C6 120°; C7-C8-O9-C10 93°; C8-O9-C10-C11 -180° | 1.26 |